## Conformers (calculated, isolated molecules, atoms numbered as in the SMILES, hydrogens last, from a machine-learned potential, ±0.004 eV)

### CP(C)CC(=O)O/N=C\C=O

| conformer | shape | energy above the lowest (eV) |
| --- | --- | --- |
| 1 | C1-P2-C4-C5 -44°; P2-C4-C5-O6 -81°; C4-C5-O7-N8 -173°; C5-O7-N8-C9 -178°; N8-C9-C10-O11 180° | 0.000 |
| 2 | C1-P2-C4-C5 73°; P2-C4-C5-O6 -96°; C4-C5-O7-N8 4°; C5-O7-N8-C9 -175°; N8-C9-C10-O11 179° | 0.042 |

### CP(C)CC(=O)O/N=C/S(C)(=O)=O

| conformer | shape | energy above the lowest (eV) |
| --- | --- | --- |
| 1 | C1-P2-C4-C5 -42°; P2-C4-C5-O6 -79°; C4-C5-O7-N8 -174°; C5-O7-N8-C9 -175°; N8-C9-S10-C11 0° | 0.000 |
| 2 | C1-P2-C4-C5 -43°; P2-C4-C5-O6 -80°; C4-C5-O7-N8 -174°; C5-O7-N8-C9 179°; N8-C9-S10-C11 -5° | 0.000 |
| 3 | C1-P2-C4-C5 177°; P2-C4-C5-O6 -85°; C4-C5-O7-N8 -177°; C5-O7-N8-C9 177°; N8-C9-S10-C11 0° | 0.050 |
| 4 | C1-P2-C4-C5 174°; P2-C4-C5-O6 -89°; C4-C5-O7-N8 -178°; C5-O7-N8-C9 175°; N8-C9-S10-C11 -1° | 0.051 |
| 5 | C1-P2-C4-C5 -42°; P2-C4-C5-O6 -83°; C4-C5-O7-N8 4°; C5-O7-N8-C9 -177°; N8-C9-S10-C11 5° | 0.076 |

### CP(C)CC(=O)O/N=C\S(C)(=O)=O

| conformer | shape | energy above the lowest (eV) |
| --- | --- | --- |
| 1 | C1-P2-C4-C5 40°; P2-C4-C5-O6 81°; C4-C5-O7-N8 172°; C5-O7-N8-C9 -174°; N8-C9-S10-C11 -62° | 0.000 |
| 2 | C1-P2-C4-C5 173°; P2-C4-C5-O6 -99°; C4-C5-O7-N8 180°; C5-O7-N8-C9 175°; N8-C9-S10-C11 -60° | 0.035 |
| 3 | C1-P2-C4-C5 42°; P2-C4-C5-O6 78°; C4-C5-O7-N8 174°; C5-O7-N8-C9 171°; N8-C9-S10-C11 60° | 0.046 |

### CP(C)CC(=O)O/N=C/[N+](=O)[O-]

| conformer | shape | energy above the lowest (eV) |
| --- | --- | --- |
| 1 | C1-P2-C4-C5 -42°; P2-C4-C5-O6 -79°; C4-C5-O7-N8 -169°; C5-O7-N8-C9 -172°; N8-C9-N10-O11 5° | 0.000 |
| 2 | C1-P2-C4-C5 52°; P2-C4-C5-O6 -83°; C4-C5-O7-N8 3°; C5-O7-N8-C9 179°; N8-C9-N10-O11 -6° | 0.001 |
| 3 | C1-P2-C4-C5 77°; P2-C4-C5-O6 -98°; C4-C5-O7-N8 5°; C5-O7-N8-C9 -174°; N8-C9-N10-O11 2° | 0.027 |
| 4 | C1-P2-C4-C5 -73°; P2-C4-C5-O6 88°; C4-C5-O7-N8 175°; C5-O7-N8-C9 -178°; N8-C9-N10-O11 -179° | 0.048 |
| 5 | C1-P2-C4-C5 -80°; P2-C4-C5-O6 -83°; C4-C5-O7-N8 2°; C5-O7-N8-C9 -179°; N8-C9-N10-O11 176° | 0.085 |

### CS(=O)(=O)/C=N/OC(=O)CC(F)(F)F

| conformer | shape | energy above the lowest (eV) |
| --- | --- | --- |
| 1 | C1-S2-C5-N6 -1°; C5-N6-O7-C8 175°; N6-O7-C8-O9 -4°; O7-C8-C10-C11 171°; C8-C10-C11-F12 -178° | 0.000 |
| 2 | C1-S2-C5-N6 -4°; C5-N6-O7-C8 -180°; N6-O7-C8-O9 -2°; O7-C8-C10-C11 -89°; C8-C10-C11-F12 -58° | 0.002 |
| 3 | C1-S2-C5-N6 -1°; C5-N6-O7-C8 174°; N6-O7-C8-O9 0°; O7-C8-C10-C11 67°; C8-C10-C11-F12 169° | 0.006 |
| 4 | C1-S2-C5-N6 -1°; C5-N6-O7-C8 -180°; N6-O7-C8-O9 -180°; O7-C8-C10-C11 180°; C8-C10-C11-F12 -180° | 0.070 |

### CS(=O)(=O)/C=N\OC(=O)CC(F)(F)F

| conformer | shape | energy above the lowest (eV) |
| --- | --- | --- |
| 1 | C1-S2-C5-N6 64°; C5-N6-O7-C8 174°; N6-O7-C8-O9 -1°; O7-C8-C10-C11 -83°; C8-C10-C11-F12 -176° | 0.000 |
| 2 | C1-S2-C5-N6 -54°; C5-N6-O7-C8 -176°; N6-O7-C8-O9 -176°; O7-C8-C10-C11 178°; C8-C10-C11-F12 61° | 0.049 |